Bond strengths of CCc1ccc2ccc(Br)nc2c1 (calculated, isolated molecules, 298.15 K, ±2 kJ/mol)

bond: radicals formed | bond dissociation enthalpy (kJ/mol)
C-H: CCc1[c]c2nc(Br)ccc2cc1 + [H] | 481.8
C-H: CCc1ccc2c[c]c(Br)nc2c1 + [H] | 479.1
C-H: CCc1c[c]c2ccc(Br)nc2c1 + [H] | 472.5
C-H: CCc1[c]cc2ccc(Br)nc2c1 + [H] | 472.3
C-H: CCc1ccc2[c]cc(Br)nc2c1 + [H] | 471.4
C-C: [CH2]C + Brc1ccc2cc[c]cc2n1 | 430.8
C-H: [CH2]Cc1ccc2ccc(Br)nc2c1 + [H] | 425.2
C-H: C[CH]c1ccc2ccc(Br)nc2c1 + [H] | 364.0
C-Br: CCc1ccc2cc[c]nc2c1 + [Br] | 322.9
C-C: [CH3] + [CH2]c1ccc2ccc(Br)nc2c1 | 322.6